Distorted molecules, calculated positions (Å) and forces (eV/Å, ±0.009). Atoms in the order of the SMILES, hydrogens last

CC(=O)N[C@H](N)Cc1ccc(F)cc1

Energy above the relaxed shape: 10.295 eV

C1: at (-3.393, -0.887, 2.683); force (7.123, 1.473, 11.370)
C2: at (-2.110, -0.160, 2.320); force (-5.218, -5.483, 2.027)
O3: at (-1.182, -0.220, 3.041); force (3.162, 1.838, 1.961)
N4: at (-2.180, -0.142, 1.065); force (0.874, 1.741, -9.323)
C5: at (-1.032, 0.243, 0.380); force (1.058, 1.306, -6.942)
N6: at (-1.349, 0.956, -1.132); force (-12.598, -3.169, 12.560)
C7: at (-0.003, -0.772, -0.053); force (-4.522, -5.038, 5.641)
C8: at (1.165, -0.236, -0.534); force (2.597, -1.744, -11.559)
C9: at (1.429, -0.488, -2.077); force (2.557, 2.448, 3.109)
C10: at (2.599, -0.008, -2.774); force (-3.215, -0.139, 4.850)
C11: at (3.442, 0.653, -2.008); force (6.222, 2.870, 2.858)
F12: at (4.796, 1.309, -2.551); force (-3.744, -1.974, 0.785)
C13: at (3.426, 0.754, -0.589); force (0.887, 0.865, -6.474)
C14: at (2.246, 0.392, -0.153); force (-1.577, 0.638, 10.008)
H15: at (-4.186, -1.055, 2.262); force (-7.963, -1.033, -5.928)
H16: at (-3.126, -1.884, 3.220); force (0.004, 1.668, -1.026)
H17: at (-3.677, -0.241, 3.615); force (-0.129, -1.229, -1.103)
H18: at (-2.920, -0.423, 0.352); force (0.792, 0.466, 2.320)
H19: at (-0.664, 1.176, 0.581); force (1.697, 1.510, 2.631)
H20: at (-1.972, 1.753, -0.944); force (0.611, -0.566, -0.316)
H21: at (-0.822, 1.115, -1.755); force (10.032, 2.238, -10.050)
H22: at (0.117, -1.267, 1.032); force (0.612, 0.615, -1.928)
H23: at (-0.487, -1.752, -0.618); force (1.195, 2.963, 0.844)
H24: at (0.842, -0.948, -2.737); force (-3.070, -2.252, -1.834)
H25: at (2.967, -0.166, -3.661); force (0.625, -1.235, -5.281)
H26: at (4.121, 1.425, -0.235); force (1.294, 0.799, 1.659)
H27: at (2.104, 0.505, 0.977); force (0.699, 0.423, -0.860)

O=C[C@H](Cc1ccncc1)B(O)O

Energy above the relaxed shape: 0.289 eV

O1: at (2.642, -0.703, -0.118); force (-1.304, 1.579, 2.048)
C2: at (1.905, 0.118, 0.496); force (0.776, -1.615, -6.654)
C3: at (0.953, 0.966, -0.376); force (0.288, -0.202, 1.170)
C4: at (-0.207, 0.078, -0.911); force (0.089, -0.021, 0.116)
C5: at (-0.994, -0.550, 0.204); force (-0.015, 0.038, -0.014)
C6: at (-0.703, -1.828, 0.672); force (0.009, -0.020, 0.011)
C7: at (-1.428, -2.341, 1.741); force (0.002, -0.035, 0.008)
N8: at (-2.407, -1.680, 2.362); force (-0.005, -0.007, 0.020)
C9: at (-2.684, -0.455, 1.906); force (-0.020, 0.034, -0.008)
C10: at (-2.015, 0.145, 0.848); force (0.009, 0.000, -0.010)
B11: at (1.662, 1.639, -1.632); force (0.184, -0.123, 0.094)
O12: at (2.686, 1.045, -2.290); force (-0.024, 0.017, -0.013)
O13: at (1.159, 2.822, -2.073); force (-0.025, 0.017, -0.004)
H14: at (1.921, 0.223, 1.502); force (0.185, 0.206, 3.337)
H15: at (0.524, 1.724, 0.281); force (-0.161, 0.141, -0.130)
H16: at (-0.861, 0.700, -1.522); force (0.014, 0.015, -0.001)
H17: at (0.211, -0.698, -1.553); force (0.017, -0.023, -0.004)
H18: at (0.077, -2.420, 0.213); force (0.006, -0.003, -0.007)
H19: at (-1.214, -3.334, 2.116); force (-0.002, 0.019, -0.008)
H20: at (-3.484, 0.070, 2.412); force (0.014, -0.010, -0.004)
H21: at (-2.293, 1.141, 0.526); force (0.004, -0.011, 0.007)
H22: at (2.941, 0.221, -1.854); force (-0.031, 0.017, 0.039)
H23: at (1.611, 3.126, -2.864); force (-0.007, -0.013, 0.007)